Conformers, calculated (isolated molecules, atoms numbered as in the SMILES, hydrogens last, machine-learned potential, ±0.1 kcal/mol):

**CC(=O)[C@H]1CC[C@@]2(C(N)=O)CCC[C@H]2SC1**

{"conformer": "1", "shape": "C1-C2-C4-C5 92°; C6-C7-C8-N9 -67°; C7-C8-N9-H25 -7°", "delta_e_kcal_per_mol": 0.00}
{"conformer": "2", "shape": "C1-C2-C4-C5 -171°; C6-C7-C8-N9 63°; C7-C8-N9-H25 175°", "delta_e_kcal_per_mol": 0.39}
{"conformer": "3", "shape": "C1-C2-C4-C5 70°; C6-C7-C8-N9 -107°; C7-C8-N9-H25 17°", "delta_e_kcal_per_mol": 1.25}
{"conformer": "4", "shape": "C1-C2-C4-C5 -44°; C6-C7-C8-N9 -66°; C7-C8-N9-H25 -5°", "delta_e_kcal_per_mol": 1.35}
{"conformer": "5", "shape": "C1-C2-C4-C5 146°; C6-C7-C8-N9 70°; C7-C8-N9-H25 -180°", "delta_e_kcal_per_mol": 1.99}

**CC(=O)[C@H]1CC[C@@]2(C(N)=O)CCC[C@@H]2SC1**

{"conformer": "1", "shape": "C1-C2-C4-C5 87°; C6-C7-C8-N9 -112°; C7-C8-N9-H25 173°", "delta_e_kcal_per_mol": 0.00}
{"conformer": "2", "shape": "C1-C2-C4-C5 64°; C6-C7-C8-N9 -110°; C7-C8-N9-H25 18°", "delta_e_kcal_per_mol": 0.49}
{"conformer": "3", "shape": "C1-C2-C4-C5 87°; C6-C7-C8-N9 -67°; C7-C8-N9-H25 -16°", "delta_e_kcal_per_mol": 0.95}
{"conformer": "4", "shape": "C1-C2-C4-C5 -43°; C6-C7-C8-N9 -111°; C7-C8-N9-H25 173°", "delta_e_kcal_per_mol": 2.20}

**CC(=O)[C@H]1CC[C@@]2(/C=N/O)NCCC[C@@H]2C1**

{"conformer": "1", "shape": "C1-C2-C4-C5 -174°; C6-C7-C8-N9 -129°; C8-N9-O10-H26 180°; C2 on C4 axial; C8 on C7 axial; N11 on C7 equatorial; C14 on C15 equatorial; C6 on C7 equatorial; C8 on C7 axial; C16 on C15 equatorial", "delta_e_kcal_per_mol": 0.00}
{"conformer": "2", "shape": "C1-C2-C4-C5 47°; C6-C7-C8-N9 84°; C8-N9-O10-H26 -179°; C2 on C4 axial; C8 on C7 axial; N11 on C7 equatorial; C14 on C15 equatorial; C6 on C7 equatorial; C8 on C7 axial; C16 on C15 equatorial", "delta_e_kcal_per_mol": 0.06}
{"conformer": "3", "shape": "C1-C2-C4-C5 49°; C6-C7-C8-N9 -124°; C8-N9-O10-H26 180°; C2 on C4 axial; C8 on C7 axial; N11 on C7 equatorial; C14 on C15 equatorial; C6 on C7 equatorial; C8 on C7 axial; C16 on C15 equatorial", "delta_e_kcal_per_mol": 0.38}
{"conformer": "4", "shape": "C1-C2-C4-C5 67°; C6-C7-C8-N9 -112°; C8-N9-O10-H26 178°; C2 on C4 axial; C8 on C7 axial; N11 on C7 equatorial; C14 on C15 equatorial; C6 on C7 equatorial; C8 on C7 axial; C16 on C15 equatorial", "delta_e_kcal_per_mol": 0.73}
{"conformer": "5", "shape": "C1-C2-C4-C5 165°; C6-C7-C8-N9 92°; C8-N9-O10-H26 -179°; C2 on C4 axial; C8 on C7 axial; N11 on C7 equatorial; C14 on C15 equatorial; C6 on C7 equatorial; C8 on C7 axial; C16 on C15 equatorial", "delta_e_kcal_per_mol": 1.09}

**CC(=O)[C@H]1CC[C@@]2(F)CCC[C@]2(C(C)C)[C@H]1C[C@@H]1CCC[C@@H](Cl)C1**

{"conformer": "1", "shape": "C1-C2-C4-C5 25°; C11-C12-C13-C14 -80°; C12-C16-C17-C18 -127°; C16-C17-C18-C19 -62°; C2 on C4 axial; F8 on C7 axial; C9 on C7 equatorial; C11 on C12 equatorial; C13 on C12 axial; C17 on C16 equatorial; C17 on C18 equatorial; Cl23 on C22 axial", "delta_e_kcal_per_mol": 0.00}
{"conformer": "2", "shape": "C1-C2-C4-C5 149°; C11-C12-C13-C14 40°; C12-C16-C17-C18 -162°; C16-C17-C18-C19 -174°", "delta_e_kcal_per_mol": 2.13}
{"conformer": "3", "shape": "C1-C2-C4-C5 106°; C11-C12-C13-C14 -175°; C12-C16-C17-C18 -158°; C16-C17-C18-C19 -167°", "delta_e_kcal_per_mol": 4.00}
{"conformer": "4", "shape": "C1-C2-C4-C5 161°; C11-C12-C13-C14 -44°; C12-C16-C17-C18 -68°; C16-C17-C18-C19 -59°", "delta_e_kcal_per_mol": 6.11}
{"conformer": "5", "shape": "C1-C2-C4-C5 159°; C11-C12-C13-C14 92°; C12-C16-C17-C18 106°; C16-C17-C18-C19 -51°", "delta_e_kcal_per_mol": 7.58}

**CC(=O)[C@H]1CC[C@]23[C@H](C1)C[C@]2(N(C)C)S[C@H]3[Si](C)(C)C**

{"conformer": "1", "shape": "C1-C2-C4-C5 149°; C10-C11-N12-C13 39°; S15-C16-Si17-C18 152°", "delta_e_kcal_per_mol": 0.00}
{"conformer": "2", "shape": "C1-C2-C4-C5 68°; C10-C11-N12-C13 39°; S15-C16-Si17-C18 152°", "delta_e_kcal_per_mol": 0.02}
{"conformer": "3", "shape": "C1-C2-C4-C5 53°; C10-C11-N12-C13 31°; S15-C16-Si17-C18 -114°", "delta_e_kcal_per_mol": 0.30}
{"conformer": "4", "shape": "C1-C2-C4-C5 -79°; C10-C11-N12-C13 40°; S15-C16-Si17-C18 153°", "delta_e_kcal_per_mol": 1.00}
{"conformer": "5", "shape": "C1-C2-C4-C5 -51°; C10-C11-N12-C13 -86°; S15-C16-Si17-C18 153°", "delta_e_kcal_per_mol": 1.40}

**CC(=O)[C@H]1CC[C@]23[C@H](C1)C[C@]2(N(C)C)S[C@@H]3[Si](C)(C)C**

{"conformer": "1", "shape": "C1-C2-C4-C5 52°; C10-C11-N12-C13 143°; S15-C16-Si17-C18 -57°; C2 on C4 axial; C11 on C7 equatorial; C16 on C7 equatorial; C10 on C8 axial", "delta_e_kcal_per_mol": 0.00}
{"conformer": "2", "shape": "C1-C2-C4-C5 60°; C10-C11-N12-C13 -88°; S15-C16-Si17-C18 -179°", "delta_e_kcal_per_mol": 2.25}
{"conformer": "3", "shape": "C1-C2-C4-C5 -171°; C10-C11-N12-C13 -83°; S15-C16-Si17-C18 67°; C2 on C4 axial; C11 on C7 axial; C16 on C7 equatorial; C10 on C8 axial", "delta_e_kcal_per_mol": 5.38}
{"conformer": "4", "shape": "C1-C2-C4-C5 150°; C10-C11-N12-C13 47°; S15-C16-Si17-C18 -50°", "delta_e_kcal_per_mol": 5.69}
{"conformer": "5", "shape": "C1-C2-C4-C5 -82°; C10-C11-N12-C13 48°; S15-C16-Si17-C18 -49°", "delta_e_kcal_per_mol": 6.49}